## Calculated reaction enthalpies from bond strengths (gas phase, 298.15 K, bond dissociation enthalpies in kcal/mol, machine-learned potential, ±0.5 kcal/mol)

CCc1cnc(C2CC2)nc1 + CCl (chloromethane) -> C (methane) + CC(Cl)c1cnc(C2CC2)nc1: ΔH -5.2 kcal/mol
  broken: H-C in CCc1cnc(C2CC2)nc1 87.8, C-Cl in CCl (chloromethane) 83.6
  formed: H-C in C (methane) 104.7, C-Cl in CC(Cl)c1cnc(C2CC2)nc1 71.9

CCc1cnc(CC)nc1 + OO (hydrogen peroxide) -> O (water) + CCc1cnc(C(C)O)nc1: ΔH -66.1 kcal/mol
  broken: H-C in CCc1cnc(CC)nc1 88.3, O-O in OO (hydrogen peroxide) 50.1
  formed: H-O in O (water) 118.6, C-O in CCc1cnc(C(C)O)nc1 85.9

CCc1cnc(OC)nc1 + OO (hydrogen peroxide) -> COc1ncc(CCO)cn1 + O (water): ΔH -61.9 kcal/mol
  broken: C-H in CCc1cnc(OC)nc1 101.7, O-O in OO (hydrogen peroxide) 50.1
  formed: C-O in COc1ncc(CCO)cn1 95.1, H-O in O (water) 118.6

CCc1cnc(S)nc1 + S (hydrogen sulfide) -> Sc1cnc(S)nc1 + CC (ethane): ΔH 6.0 kcal/mol
  broken: C-C in CCc1cnc(S)nc1 105.0, S-H in S (hydrogen sulfide) 90.9
  formed: C-S in Sc1cnc(S)nc1 88.9, C-H in CC (ethane) 101.0

CCc1cnc([N+](=O)[O-])nc1 + Cl (hydrogen chloride) -> O=[N+]([O-])c1ncc(Cl)cn1 + CC (ethane): ΔH 11.5 kcal/mol
  broken: C-C in CCc1cnc([N+](=O)[O-])nc1 106.4, Cl-H in Cl (hydrogen chloride) 103.0
  formed: C-Cl in O=[N+]([O-])c1ncc(Cl)cn1 96.9, C-H in CC (ethane) 101.0